## Computed reaction enthalpies from bond strengths (gas phase, 298.15 K, bond dissociation enthalpies in kcal/mol, machine-learned potential, ±0.5 kcal/mol)

CCc1cocc1NC(C)=O + bromine, BrBr -> bromoethane, CCBr + CC(=O)Nc1cocc1Br: ΔH -3.2 kcal/mol
  broken: C-C in CCc1cocc1NC(C)=O 109.8, Br-Br in bromine, BrBr 46.0
  formed: C-Br in bromoethane, CCBr 70.9, C-Br in CC(=O)Nc1cocc1Br 88.1

CCc1cocc1S(C)(=O)=O + water, O -> CS(=O)(=O)c1cocc1O + ethane, CC: ΔH 11.2 kcal/mol
  broken: C-C in CCc1cocc1S(C)(=O)=O 112.2, O-H in water, O 118.6
  formed: C-O in CS(=O)(=O)c1cocc1O 118.6, C-H in ethane, CC 101.0

CCc1cocc1[N+](=O)[O-] + chlorine, ClCl -> CCc1c([N+](=O)[O-])coc1Cl + hydrogen chloride, Cl: ΔH -26.3 kcal/mol
  broken: C-H in CCc1cocc1[N+](=O)[O-] 120.7, Cl-Cl in chlorine, ClCl 57.8
  formed: C-Cl in CCc1c([N+](=O)[O-])coc1Cl 101.8, H-Cl in hydrogen chloride, Cl 103.0